Bond dissociation enthalpies, computed (gas phase, 298.15 K, some bonds left out, machine-learned potential, ±0.5 kcal/mol):

**CC#CC1C=CC(Br)C=C1**

bond	radicals formed	bond dissociation enthalpy (kcal/mol)
C-Br	CC#CC1C=C[CH]C=C1 + bromine atom, [Br]	48.4
C-H	CC#CC1C=C[C](Br)C=C1 + hydrogen atom, [H]	78.1
C-H	[CH2]C#CC1C=CC(Br)C=C1 + hydrogen atom, [H]	91.2
C-H	CC#CC1[C]=CC(Br)C=C1 + hydrogen atom, [H]	111.6
C-H	CC#CC1C=[C]C(Br)C=C1 + hydrogen atom, [H]	111.6
C-C	methyl radical, [CH3] + [C]#CC1C=CC(Br)C=C1	125.8

**CC#CC1C=CC(NC(C)=O)C=C1**

bond	radicals formed	bond dissociation enthalpy (kcal/mol)
C-H	CC#C[C]1C=CC(NC(C)=O)C=C1 + hydrogen atom, [H]	67.7
C-N	CC#CC1C=C[CH]C=C1 + CC([NH])=O	72.5
C-H	CC#CC1C=C[C](NC(C)=O)C=C1 + hydrogen atom, [H]	74.3
C-C	CC#CC1C=CC(N[C]=O)C=C1 + methyl radical, [CH3]	88.1
C-H	[CH2]C#CC1C=CC(NC(C)=O)C=C1 + hydrogen atom, [H]	91.0
C-N	CC#CC1C=CC([NH])C=C1 + acetyl radical, C[C]=O	97.7
C-C	[C]#CC + CC(=O)NC1C=C[CH]C=C1	98.3
C-H	[CH2]C(=O)NC1C=CC(C#CC)C=C1 + hydrogen atom, [H]	98.4
N-H	CC#CC1C=CC([N]C(C)=O)C=C1 + hydrogen atom, [H]	109.3
C-H	CC#CC1C=[C]C(NC(C)=O)C=C1 + hydrogen atom, [H]	110.7
C-H	CC#CC1[C]=CC(NC(C)=O)C=C1 + hydrogen atom, [H]	110.8
C-C	methyl radical, [CH3] + [C]#CC1C=CC(NC(C)=O)C=C1	125.6

**CC#CC1C=CC(c2ccc(OC)cc2)C=C1**

bond	radicals formed	bond dissociation enthalpy (kcal/mol)
C-O	CC#CC1C=CC(c2ccc([O])cc2)C=C1 + methyl radical, [CH3]	63.6
C-H	CC#C[C]1C=CC(c2ccc(OC)cc2)C=C1 + hydrogen atom, [H]	67.5
C-H	CC#CC1C=C[C](c2ccc(OC)cc2)C=C1 + hydrogen atom, [H]	71.1
C-C	CC#CC1C=C[CH]C=C1 + COc1cc[c]cc1	80.2
C-H	[CH2]C#CC1C=CC(c2ccc(OC)cc2)C=C1 + hydrogen atom, [H]	90.8
C-H	[CH2]Oc1ccc(C2C=CC(C#CC)C=C2)cc1 + hydrogen atom, [H]	97.4
C-C	[C]#CC + COc1ccc(C2C=C[CH]C=C2)cc1	98.3
C-O	CC#CC1C=CC(c2cc[c]cc2)C=C1 + methoxy radical, C[O]	101.7
C-H	CC#CC1C=[C]C(c2ccc(OC)cc2)C=C1 + hydrogen atom, [H]	110.2
C-H	CC#CC1[C]=CC(c2ccc(OC)cc2)C=C1 + hydrogen atom, [H]	110.7
C-H	CC#CC1C=CC(c2c[c]c(OC)cc2)C=C1 + hydrogen atom, [H]	112.3
C-H	CC#CC1C=CC(c2[c]cc(OC)cc2)C=C1 + hydrogen atom, [H]	112.3
C-C	methyl radical, [CH3] + [C]#CC1C=CC(c2ccc(OC)cc2)C=C1	125.3

**CC#CC1C=CCC=C1**

bond	radicals formed	bond dissociation enthalpy (kcal/mol)
C-H	CC#C[C]1C=CCC=C1 + hydrogen atom, [H]	67.1
C-H	CC#CC1C=C[CH]C=C1 + hydrogen atom, [H]	76.4
C-H	[CH2]C#CC1C=CCC=C1 + hydrogen atom, [H]	90.8
C-C	[C]#CC + [CH]1C=CCC=C1	97.7
C-H	CC#CC1C=[C]CC=C1 + hydrogen atom, [H]	109.7
C-H	CC#CC1[C]=CCC=C1 + hydrogen atom, [H]	110.9
C-C	methyl radical, [CH3] + [C]#CC1C=CCC=C1	125.2

**CC(=O)C1C=CC(CCO)C=C1**

bond	radicals formed	bond dissociation enthalpy (kcal/mol)
C-C	acetyl radical, C[C]=O + OCCC1C=C[CH]C=C1	59.9
C-C	CC(=O)C1C=C[CH]C=C1 + [CH2]CO	67.0
C-H	CC(=O)[C]1C=CC(CCO)C=C1 + hydrogen atom, [H]	71.3
C-H	CC(=O)C1C=C[C](CCO)C=C1 + hydrogen atom, [H]	75.5
C-C	methyl radical, [CH3] + O=[C]C1C=CC(CCO)C=C1	85.9
C-C	[CH2]C1C=CC(C(C)=O)C=C1 + [CH2]O	89.5
C-H	CC(=O)C1C=CC(C[CH]O)C=C1 + hydrogen atom, [H]	95.5
C-O	[CH2]CC1C=CC(C(C)=O)C=C1 + hydroxyl radical, [OH]	96.2
C-H	[CH2]C(=O)C1C=CC(CCO)C=C1 + hydrogen atom, [H]	96.3
C-H	CC(=O)C1C=CC([CH]CO)C=C1 + hydrogen atom, [H]	100.3
O-H	CC(=O)C1C=CC(CC[O])C=C1 + hydrogen atom, [H]	106.7
C-H	CC(=O)C1C=[C]C(CCO)C=C1 + hydrogen atom, [H]	109.5
C-H	CC(=O)C1[C]=CC(CCO)C=C1 + hydrogen atom, [H]	109.8

**CC(=O)C1C=CC(CO)C=C1**

bond	radicals formed	bond dissociation enthalpy (kcal/mol)
C-C	acetyl radical, C[C]=O + OCC1C=C[CH]C=C1	59.4
C-C	CC(=O)C1C=C[CH]C=C1 + [CH2]O	63.5
C-H	CC(=O)[C]1C=CC(CO)C=C1 + hydrogen atom, [H]	71.2
C-H	CC(=O)C1C=C[C](CO)C=C1 + hydrogen atom, [H]	76.5
C-C	methyl radical, [CH3] + O=[C]C1C=CC(CO)C=C1	85.7
C-H	CC(=O)C1C=CC([CH]O)C=C1 + hydrogen atom, [H]	93.3
C-H	[CH2]C(=O)C1C=CC(CO)C=C1 + hydrogen atom, [H]	96.3
C-O	[CH2]C1C=CC(C(C)=O)C=C1 + hydroxyl radical, [OH]	96.7
O-H	CC(=O)C1C=CC(C[O])C=C1 + hydrogen atom, [H]	106.4
C-H	CC(=O)C1C=[C]C(CO)C=C1 + hydrogen atom, [H]	110.1
C-H	CC(=O)C1[C]=CC(CO)C=C1 + hydrogen atom, [H]	110.4

**CC(=O)C1C=CCC=C1**

bond	radicals formed	bond dissociation enthalpy (kcal/mol)
C-C	acetyl radical, C[C]=O + [CH]1C=CCC=C1	58.1
C-H	CC(=O)[C]1C=CCC=C1 + hydrogen atom, [H]	69.1
C-H	CC(=O)C1C=C[CH]C=C1 + hydrogen atom, [H]	75.5
C-C	methyl radical, [CH3] + O=[C]C1C=CCC=C1	84.4
C-H	[CH2]C(=O)C1C=CCC=C1 + hydrogen atom, [H]	95.8
C-H	CC(=O)C1C=[C]CC=C1 + hydrogen atom, [H]	109.8
C-H	CC(=O)C1[C]=CCC=C1 + hydrogen atom, [H]	109.9

**CC(=O)CC1C=CC(C(F)F)C=C1**

bond	radicals formed	bond dissociation enthalpy (kcal/mol)
C-C	[CH2]C(C)=O + FC(F)C1C=C[CH]C=C1	60.2
C-C	CC(=O)CC1C=C[CH]C=C1 + F[CH]F	71.2
C-H	CC(=O)C[C]1C=CC(C(F)F)C=C1 + hydrogen atom, [H]	75.4
C-H	CC(=O)CC1C=C[C](C(F)F)C=C1 + hydrogen atom, [H]	76.8
C-C	acetyl radical, C[C]=O + [CH2]C1C=CC(C(F)F)C=C1	84.8
C-C	methyl radical, [CH3] + O=[C]CC1C=CC(C(F)F)C=C1	85.0
C-H	CC(=O)[CH]C1C=CC(C(F)F)C=C1 + hydrogen atom, [H]	92.8
C-H	[CH2]C(=O)CC1C=CC(C(F)F)C=C1 + hydrogen atom, [H]	96.4
C-H	CC(=O)CC1C=CC([C](F)F)C=C1 + hydrogen atom, [H]	102.0
C-H	CC(=O)CC1[C]=CC(C(F)F)C=C1 + hydrogen atom, [H]	109.9
C-H	CC(=O)CC1C=[C]C(C(F)F)C=C1 + hydrogen atom, [H]	110.9
C-F	CC(=O)CC1C=CC([CH]F)C=C1 + fluorine atom, [F]	122.0